## Proton affinities (calculated, isolated molecules, 298.15 K, machine-learned potential, ±2 kJ/mol)

### CC(C)(C)c1cccnc1N

| ion formed | atom | proton affinity (kJ/mol) |
| --- | --- | --- |
| CC(C)(C)c1ccc[nH+]c1N | N | 967.7 |
| CC(C)(C)c1cccnc1[NH3+] | N | 896.4 |

### CC(C)(C)c1cccnc1S(C)(=O)=O

| ion formed | atom | proton affinity (kJ/mol) |
| --- | --- | --- |
| CC(C)(C)c1ccc[nH+]c1S(C)(=O)=O | N | 924.0 |